**Conformers (computed, isolated molecules, atoms numbered as in the SMILES, hydrogens last, machine-learned potential, ±0.4 kJ/mol)**

O=C(O[C@H]1C[C@H]2CCN[C@H]2C1)c1ccccc1:

conformer: shape | energy above the lowest (kJ/mol)
- 1: O1-C2-O3-C4 1°; C2-O3-C4-C5 79°; O1-C2-C12-C13 -179° | 0.00
- 2: O1-C2-O3-C4 -1°; C2-O3-C4-C5 78°; O1-C2-C12-C13 177° | 3.03
- 3: O1-C2-O3-C4 -1°; C2-O3-C4-C5 170°; O1-C2-C12-C13 1° | 3.87
- 4: O1-C2-O3-C4 0°; C2-O3-C4-C5 80°; O1-C2-C12-C13 180° | 4.41
- 5: O1-C2-O3-C4 1°; C2-O3-C4-C5 166°; O1-C2-C12-C13 -178° | 4.48

O=C(O[C@H]1C[C@H]2CCN[C@@H]2C1)c1ccccc1:

- 1: O1-C2-O3-C4 1°; C2-O3-C4-C5 74°; O1-C2-C12-C13 -178° | 0.00
- 2: O1-C2-O3-C4 1°; C2-O3-C4-C5 74°; O1-C2-C12-C13 0° | 2.73
- 3: O1-C2-O3-C4 0°; C2-O3-C4-C5 165°; O1-C2-C12-C13 0° | 2.90
- 4: O1-C2-O3-C4 0°; C2-O3-C4-C5 -67°; O1-C2-C12-C13 0° | 8.33

O=C(O[C@H]1C[C@@H]2CCN[C@H]2C1)c1ccccc1:

- 1: O1-C2-O3-C4 0°; C2-O3-C4-C5 78°; O1-C2-C12-C13 -179° | 0.00
- 2: O1-C2-O3-C4 0°; C2-O3-C4-C5 79°; O1-C2-C12-C13 179° | 2.00
- 3: O1-C2-O3-C4 -1°; C2-O3-C4-C5 80°; O1-C2-C12-C13 -179° | 2.12
- 4: O1-C2-O3-C4 0°; C2-O3-C4-C5 168°; O1-C2-C12-C13 -2° | 2.19